Dissociation curves (calculated, gas phase, molecules kept rigid in the shapes that they have in contact, zero with the same shapes far apart, ±0.4 kJ/mol):

CSCCCBr and furan, c1ccoc1, Br···H:

distance (Å)	energy (kJ/mol)
2.64	-14.0
2.84	-20.5
3.04	-22.0
3.24	-21.0
3.44	-19.1
3.74	-15.7
4.04	-12.6
4.54	-8.6
5.04	-5.9
6.04	-2.8
7.04	-1.4
9.04	-0.5

COCC(N)=S and chlorobenzene, Clc1ccccc1, C···Cl:

distance (Å)	energy (kJ/mol)
3.29	-12.5
3.49	-23.0
3.69	-25.4
3.89	-24.0
4.09	-21.2
4.39	-16.5
4.69	-12.5
5.19	-7.8
5.69	-4.9
6.69	-2.3
7.69	-1.2
9.69	-0.4

NCC(=O)S and acetone, CC(C)=O, S···C:

distance (Å)	energy (kJ/mol)
3.21	-23.1
3.41	-34.3
3.61	-37.0
3.81	-35.3
4.01	-31.8
4.31	-25.6
4.61	-20.1
5.11	-13.3
5.61	-9.0
6.61	-4.5
7.61	-2.5
9.61	-1.1